Enthalpies of isomers (computed, gas phase, 298.15 K):

C19H21N3S2 (±0.3 kcal/mol):

isomer	enthalpy above the lowest of these (kcal/mol)
CS/C(=C(/c1ccccc1SC)C(C)(C)C)c1nccc(C#N)n1	0.0
CS/C(=C(\c1ccccc1SC)C(C)(C)C)c1nccc(C#N)n1	0.8

C5H4N2O3S (±0.5 kcal/mol):

isomer	enthalpy above the lowest of these (kcal/mol)
CS(=O)(=O)c1coc(C#N)n1	0.0
CS(=O)(=O)c1nc(C#N)co1	1.1
NC(=O)c1cscc1[N+](=O)[O-]	18.3
NC(=O)c1ccc([N+](=O)[O-])s1	18.6

C9H14N4 (±0.2 kcal/mol):

isomer	enthalpy above the lowest of these (kcal/mol)
C(=C\[C@@H]1CCCNC1)/c1cn[nH]n1	0.0
C(=C/[C@@H]1CCCNC1)/c1cn[nH]n1	1.0

C8H8O (±0.19 kcal/mol):

isomer	enthalpy above the lowest of these (kcal/mol)
C#C[C@@H]1C=C([C@@H]2CO2)C1	0.0
C#C[C@@H]1C=C([C@H]2CO2)C1	0.9

C9H12OS2 (±0.5 kcal/mol):

isomer	enthalpy above the lowest of these (kcal/mol)
CCCC(=O)SCc1cccs1	0.0
CC(=O)CCSCc1cccs1	5.8
COc1ccc(CSCS)cc1	12.8
CS[C@@H](CC=O)Cc1cccs1	13.2
CSCSCOc1ccccc1	14.7
C=C(C)CSSCc1ccco1	24.1

C3H5F3O (±0.3 kcal/mol):

isomer	enthalpy above the lowest of these (kcal/mol)
C[C@@H](O)C(F)(F)F	0.0
CCOC(F)(F)F	0.8
OCCC(F)(F)F	2.1
COCC(F)(F)F	15.4
O[C@@H](CF)C(F)F	16.4

C11H14ClNO2 (±0.7 kcal/mol):

isomer	enthalpy above the lowest of these (kcal/mol)
CC(=O)O[C@@H](CCCl)c1ccc(N)cc1	0.0
CC(C)N[C@@H](C(=O)O)c1ccc(Cl)cc1	3.7
CC(=O)C[C@@](N)(O)Cc1ccc(Cl)cc1	4.9
CN(CCO)C(=O)Cc1ccc(Cl)cc1	12.8
CN(C)CC(=O)OCc1ccc(Cl)cc1	23.0

C8H12OS (±0.5 kcal/mol):

isomer	enthalpy above the lowest of these (kcal/mol)
C=C/C=C/OCC(=C)SC	0.0
C=CC/C=C/OCC(=C)S	1.0